Bond dissociation enthalpies, computed (isolated molecules, 298.15 K, from a machine-learned potential, ±0.03 eV)

CS(=O)(=O)c1cc(S)cc(C2CC2)c1:

bond: radicals formed; bond dissociation enthalpy (eV)
C-S: [CH3] (methyl radical) + O=[S](=O)c1cc(S)cc(C2CC2)c1; 3.114
S-H: CS(=O)(=O)c1cc([S])cc(C2CC2)c1 + [H] (hydrogen atom); 3.531
C-S: C[S](=O)=O + Sc1c[c]cc(C2CC2)c1; 3.598
C-S: CS(=O)(=O)c1c[c]cc(C2CC2)c1 + [SH] (sulfanyl radical); 3.805
C-H: CS(=O)(=O)c1cc(S)cc([C]2CC2)c1 + [H] (hydrogen atom); 4.249
C-H: [CH2]S(=O)(=O)c1cc(S)cc(C2CC2)c1 + [H] (hydrogen atom); 4.514
C-H: CS(=O)(=O)c1cc(S)cc(C2[CH]C2)c1 + [H] (hydrogen atom); 4.703
C-H: CS(=O)(=O)c1cc(S)[c]c(C2CC2)c1 + [H] (hydrogen atom); 4.900
C-C: CS(=O)(=O)c1c[c]cc(S)c1 + [CH]1CC1; 4.934
C-H: CS(=O)(=O)c1[c]c(C2CC2)cc(S)c1 + [H] (hydrogen atom); 4.970
C-H: CS(=O)(=O)c1[c]c(S)cc(C2CC2)c1 + [H] (hydrogen atom); 4.988

CSc1cc(-c2ccccc2)cc(N(C)C)c1:

C-S: [CH3] (methyl radical) + CN(C)c1cc([S])cc(-c2ccccc2)c1; 2.910
C-N: C[N]c1cc(SC)cc(-c2ccccc2)c1 + [CH3] (methyl radical); 3.034
C-S: C[S] + CN(C)c1c[c]cc(-c2ccccc2)c1; 3.747
C-H: [CH2]N(C)c1cc(SC)cc(-c2ccccc2)c1 + [H] (hydrogen atom); 3.905
C-H: [CH2]Sc1cc(-c2ccccc2)cc(N(C)C)c1 + [H] (hydrogen atom); 4.060
C-N: CSc1c[c]cc(-c2ccccc2)c1 + C[N]C; 4.111
C-H: CSc1[c]c(N(C)C)cc(-c2ccccc2)c1 + [H] (hydrogen atom); 4.815
C-H: CSc1cc(-c2ccccc2)[c]c(N(C)C)c1 + [H] (hydrogen atom); 4.846
C-H: CSc1cc(-c2[c]cccc2)cc(N(C)C)c1 + [H] (hydrogen atom); 4.874
C-H: CSc1cc(-c2c[c]ccc2)cc(N(C)C)c1 + [H] (hydrogen atom); 4.876
C-H: CSc1cc(-c2cc[c]cc2)cc(N(C)C)c1 + [H] (hydrogen atom); 4.894
C-H: CSc1[c]c(-c2ccccc2)cc(N(C)C)c1 + [H] (hydrogen atom); 4.905
C-C: CSc1c[c]cc(N(C)C)c1 + [c]1ccccc1 (phenyl radical); 5.106

CSc1cc(C#N)cc(-c2ccccc2)c1:

C-S: [CH3] (methyl radical) + N#Cc1cc([S])cc(-c2ccccc2)c1; 3.000
C-S: C[S] + N#Cc1c[c]cc(-c2ccccc2)c1; 3.777
C-H: [CH2]Sc1cc(C#N)cc(-c2ccccc2)c1 + [H] (hydrogen atom); 4.101
C-H: CSc1[c]c(-c2ccccc2)cc(C#N)c1 + [H] (hydrogen atom); 4.879
C-H: CSc1cc(C#N)cc(-c2[c]cccc2)c1 + [H] (hydrogen atom); 4.885
C-H: CSc1cc(C#N)cc(-c2c[c]ccc2)c1 + [H] (hydrogen atom); 4.893
C-H: CSc1cc(C#N)cc(-c2cc[c]cc2)c1 + [H] (hydrogen atom); 4.905
C-H: CSc1[c]c(C#N)cc(-c2ccccc2)c1 + [H] (hydrogen atom); 4.955
C-H: CSc1cc(C#N)[c]c(-c2ccccc2)c1 + [H] (hydrogen atom); 4.989
C-C: CSc1c[c]cc(C#N)c1 + [c]1ccccc1 (phenyl radical); 5.150
C-C: CSc1c[c]cc(-c2ccccc2)c1 + [C]#N; 5.790

CSc1cc(C#N)cc(N(C)C)c1:

C-S: [CH3] (methyl radical) + CN(C)c1cc([S])cc(C#N)c1; 2.983
C-N: C[N]c1cc(C#N)cc(SC)c1 + [CH3] (methyl radical); 3.116
C-S: C[S] + CN(C)c1c[c]cc(C#N)c1; 3.765
C-H: [CH2]N(C)c1cc(C#N)cc(SC)c1 + [H] (hydrogen atom); 3.935
C-H: [CH2]Sc1cc(C#N)cc(N(C)C)c1 + [H] (hydrogen atom); 4.091
C-N: CSc1c[c]cc(C#N)c1 + C[N]C; 4.179
C-H: CSc1[c]c(N(C)C)cc(C#N)c1 + [H] (hydrogen atom); 4.827
C-H: CSc1cc(C#N)[c]c(N(C)C)c1 + [H] (hydrogen atom); 4.932
C-H: CSc1[c]c(C#N)cc(N(C)C)c1 + [H] (hydrogen atom); 4.990
C-C: CSc1c[c]cc(N(C)C)c1 + [C]#N; 5.813

CSc1cc(C(=O)O)cc(C(C)(C)C)c1:

C-S: [CH3] (methyl radical) + CC(C)(C)c1cc([S])cc(C(=O)O)c1; 2.953
C-C: CSc1cc([C](C)C)cc(C(=O)O)c1 + [CH3] (methyl radical); 3.310
C-S: C[S] + CC(C)(C)c1c[c]cc(C(=O)O)c1; 3.765
C-H: [CH2]Sc1cc(C(=O)O)cc(C(C)(C)C)c1 + [H] (hydrogen atom); 4.096
C-C: CSc1c[c]cc(C(=O)O)c1 + C[C](C)C (tert-butyl radical); 4.303
C-H: [CH2]C(C)(C)c1cc(SC)cc(C(=O)O)c1 + [H] (hydrogen atom); 4.437
C-C: CSc1c[c]cc(C(C)(C)C)c1 + O=[C]O; 4.641
O-H: CSc1cc(C([O])=O)cc(C(C)(C)C)c1 + [H] (hydrogen atom); 4.738
C-O: CSc1cc([C]=O)cc(C(C)(C)C)c1 + [OH] (hydroxyl radical); 4.745
C-H: CSc1[c]c(C(C)(C)C)cc(C(=O)O)c1 + [H] (hydrogen atom); 4.824
C-H: CSc1cc(C(=O)O)[c]c(C(C)(C)C)c1 + [H] (hydrogen atom); 4.905
C-H: CSc1[c]c(C(=O)O)cc(C(C)(C)C)c1 + [H] (hydrogen atom); 4.932

CSc1cc(C(C)=O)cc(C(C)=O)c1:

C-S: [CH3] (methyl radical) + CC(=O)c1cc([S])cc(C(C)=O)c1; 3.006
C-C: CSc1cc([C]=O)cc(C(C)=O)c1 + [CH3] (methyl radical); 3.728
C-S: C[S] + CC(=O)c1c[c]cc(C(C)=O)c1; 3.778
C-H: [CH2]Sc1cc(C(C)=O)cc(C(C)=O)c1 + [H] (hydrogen atom); 4.110
C-H: [CH2]C(=O)c1cc(SC)cc(C(C)=O)c1 + [H] (hydrogen atom); 4.185
C-C: CSc1c[c]cc(C(C)=O)c1 + C[C]=O (acetyl radical); 4.253
C-H: CSc1cc(C(C)=O)[c]c(C(C)=O)c1 + [H] (hydrogen atom); 4.874
C-H: CSc1[c]c(C(C)=O)cc(C(C)=O)c1 + [H] (hydrogen atom); 4.880

CSc1cc(C(C)C)cc(C(C)C)c1:

C-S: [CH3] (methyl radical) + CC(C)c1cc([S])cc(C(C)C)c1; 2.894
C-C: C[CH]c1cc(SC)cc(C(C)C)c1 + [CH3] (methyl radical); 3.361
C-S: C[S] + CC(C)c1c[c]cc(C(C)C)c1; 3.743
C-H: CSc1cc([C](C)C)cc(C(C)C)c1 + [H] (hydrogen atom); 3.768
C-H: [CH2]Sc1cc(C(C)C)cc(C(C)C)c1 + [H] (hydrogen atom); 4.064
C-C: CSc1c[c]cc(C(C)C)c1 + C[CH]C (isopropyl radical); 4.359
C-H: [CH2]C(C)c1cc(SC)cc(C(C)C)c1 + [H] (hydrogen atom); 4.396
C-H: CSc1[c]c(C(C)C)cc(C(C)C)c1 + [H] (hydrogen atom); 4.840
C-H: CSc1cc(C(C)C)[c]c(C(C)C)c1 + [H] (hydrogen atom); 4.877

CSc1cc(C2CC2)cc(C(F)(F)F)c1:

C-S: [CH3] (methyl radical) + FC(F)(F)c1cc([S])cc(C2CC2)c1; 2.978
C-S: C[S] + FC(F)(F)c1c[c]cc(C2CC2)c1; 3.774
C-H: [CH2]Sc1cc(C2CC2)cc(C(F)(F)F)c1 + [H] (hydrogen atom); 4.094
C-H: CSc1cc([C]2CC2)cc(C(F)(F)F)c1 + [H] (hydrogen atom); 4.255
C-H: CSc1cc(C2[CH]C2)cc(C(F)(F)F)c1 + [H] (hydrogen atom); 4.715
C-C: CSc1c[c]cc(C2CC2)c1 + F[C](F)F; 4.797
C-H: CSc1[c]c(C2CC2)cc(C(F)(F)F)c1 + [H] (hydrogen atom); 4.867
C-C: CSc1c[c]cc(C(F)(F)F)c1 + [CH]1CC1; 4.931
C-H: CSc1[c]c(C(F)(F)F)cc(C2CC2)c1 + [H] (hydrogen atom); 4.942
C-H: CSc1cc(C2CC2)[c]c(C(F)(F)F)c1 + [H] (hydrogen atom); 4.953
C-F: CSc1cc([C](F)F)cc(C2CC2)c1 + [F] (fluorine atom); 5.177